# Electron affinities of radicals (calculated, gas phase, 298.15 K, from a machine-learned potential, ±0.02 eV)

{"radical": "C=C(C)C([O])C(C)O", "anion": "C=C(C)C([O-])C(C)O", "electron_affinity_ev": 2.681}
{"radical": "C=C(C)C(O)C(C)[O]", "anion": "C=C(C)C(O)C(C)[O-]", "electron_affinity_ev": 2.667}